# Conformers, computed (gas phase, atoms numbered as in the SMILES, hydrogens last, ±0.1 kcal/mol)

## CC#C/C=N/CF

conformer: shape, energy above the lowest (kcal/mol)
- 1: C4-N5-C6-F7 0°, 0.00
- 2: C4-N5-C6-F7 179°, 4.17

13
CC#C/C=N/CF conformer 1, 0.00 kcal/mol
C -0.503 2.924 -1.393
C -0.161 1.659 -0.757
C 0.097 0.602 -0.231
C 0.471 -0.629 0.391
N -0.388 -1.549 0.593
C 0.038 -2.758 1.208
F 1.387 -2.799 1.538
H -1.435 2.834 -1.947
H 0.281 3.232 -2.083
H -0.624 3.705 -0.645
H 1.515 -0.740 0.675
H -0.525 -2.899 2.129
H -0.152 -3.582 0.523

13
CC#C/C=N/CF conformer 2, 4.17 kcal/mol
C -0.966 -2.629 1.715
C -0.434 -1.524 0.928
C -0.017 -0.593 0.281
C 0.542 0.464 -0.498
N -0.078 1.563 -0.681
C 0.603 2.540 -1.482
F -0.198 3.646 -1.608
H -1.916 -2.354 2.166
H -0.272 -2.901 2.508
H -1.123 -3.503 1.085
H 1.531 0.270 -0.922
H 1.530 2.861 -1.005
H 0.799 2.162 -2.486

## CCOC(=O)CC(C)(C)c1nnnn1C(=O)O[C@H](N)C(=O)N(C)C

- 1: C1-C2-O3-C4 -80°; C2-O3-C4-O5 -5°; O3-C4-C6-C7 -62°; C4-C6-C7-C8 86°; C6-C7-C10-N11 133°, 0.00
- 2: C1-C2-O3-C4 -83°; C2-O3-C4-O5 1°; O3-C4-C6-C7 99°; C4-C6-C7-C8 165°; C6-C7-C10-N11 -127°, 0.50
- 3: C1-C2-O3-C4 -82°; C2-O3-C4-O5 0°; O3-C4-C6-C7 114°; C4-C6-C7-C8 170°; C6-C7-C10-N11 -124°, 0.54
- 4: C1-C2-O3-C4 -83°; C2-O3-C4-O5 1°; O3-C4-C6-C7 158°; C4-C6-C7-C8 65°; C6-C7-C10-N11 -7°, 1.91
- 5: C1-C2-O3-C4 -83°; C2-O3-C4-O5 0°; O3-C4-C6-C7 -141°; C4-C6-C7-C8 54°; C6-C7-C10-N11 -111°, 2.11

## C=C[C@H](COc1cncc(C(F)F)c1)C(C)=O

- 1: C1-C2-C3-C4 -115°; C2-C3-C4-O5 178°; C3-C4-O5-C6 177°; C4-O5-C6-C7 -180°; C9-C10-C11-F12 -153°, 0.00
- 2: C1-C2-C3-C4 -118°; C2-C3-C4-O5 178°; C3-C4-O5-C6 178°; C4-O5-C6-C7 2°; C9-C10-C11-F12 -159°, 0.42
- 3: C1-C2-C3-C4 -125°; C2-C3-C4-O5 65°; C3-C4-O5-C6 -179°; C4-O5-C6-C7 179°; C9-C10-C11-F12 -147°, 0.69
- 4: C1-C2-C3-C4 -114°; C2-C3-C4-O5 -180°; C3-C4-O5-C6 -75°; C4-O5-C6-C7 173°; C9-C10-C11-F12 -152°, 0.76
- 5: C1-C2-C3-C4 -125°; C2-C3-C4-O5 66°; C3-C4-O5-C6 -179°; C4-O5-C6-C7 0°; C9-C10-C11-F12 -157°, 0.91